Computed electron affinities of radicals (isolated molecules, 298.15 K, from a machine-learned potential, ±0.5 kcal/mol):

| radical | anion | electron affinity (kcal/mol) |
| --- | --- | --- |
| C=C(C)c1cc(C([NH])=O)on1 | C=C(C)c1cc(C([NH-])=O)on1 | 79.1 |
| NCC[C](C=O)C(=O)NCN | NCC[C-](C=O)C(=O)NCN | 66.0 |
| NCCC(C=O)C(=O)[N]CN | NCCC(C=O)C(=O)[N-]CN | 75.6 |
| [NH]CNC(=O)C(C=O)CCN | [NH-]CNC(=O)C(C=O)CCN | 36.6 |
| CSC(=O)[CH]C(C)=O | CSC(=O)[CH-]C(C)=O | 66.4 |
| [CH2]C(=O)CC(=O)SC | [CH2-]C(=O)CC(=O)SC | 51.2 |
| BrC1=CC=C(C2CC2)[N]1 | Brc1ccc(C2CC2)[n-]1 | 51.8 |
| C[N]c1ccc(NN)cn1 | C[N-]c1ccc(NN)cn1 | 41.7 |
| CNc1ccc([N]N)cn1 | CNc1ccc([N-]N)cn1 | 24.7 |
| CNc1ccc(N[NH])cn1 | CNc1ccc(N[NH-])cn1 | 12.5 |
| COC1CCC[C](C(N)=O)O1 | COC1CCC[C-](C(N)=O)O1 | 28.4 |
| COC1CCCC(C([NH])=O)O1 | COC1CCCC(C([NH-])=O)O1 | 66.6 |
| c1cnc2c(n1)[N]N=N2 | c1cnc2[n-]nnc2n1 | 98.2 |